**Computed bonds broken and formed (gas phase, 298.15 K, bond dissociation enthalpies in kcal/mol, machine-learned potential, ±0.5 kcal/mol)**

C#CCC=CCC#CC + Br → CBr + C#CCC=CCC#C: ΔH 9.1 kcal/mol
  broken: C-C in C#CCC=CCC#CC 125.4, Br-H in Br 87.2
  formed: C-Br in CBr 70.2, C-H in C#CCC=CCC#C 133.3

N=C(Br)CC(F)(F)F + [H][H] → CC(F)(F)F + N=CBr: ΔH -9.9 kcal/mol
  broken: C-C in N=C(Br)CC(F)(F)F 89.4, H-H in [H][H] 104.1
  formed: C-H in CC(F)(F)F 106.1, C-H in N=CBr 97.3

C=Cc1ccc2nc(S)[nH]c2c1 + CCl → C=CC + Sc1nc2ccc(Cl)cc2[nH]1: ΔH 1.9 kcal/mol
  broken: C-C in C=Cc1ccc2nc(S)[nH]c2c1 116.4, C-Cl in CCl 83.6
  formed: C-C in C=CC 101.1, C-Cl in Sc1nc2ccc(Cl)cc2[nH]1 97.0

Cc1cncc(C(N)=O)c1 + O → NC(=O)O + Cc1cccnc1: ΔH -2.9 kcal/mol
  broken: C-C in Cc1cncc(C(N)=O)c1 100.5, O-H in O 118.6
  formed: C-O in NC(=O)O 109.2, C-H in Cc1cccnc1 112.8

Sc1ccc(Cc2ccccc2)o1 + Cl → Clc1ccc(Cc2ccccc2)o1 + S: ΔH 5.8 kcal/mol
  broken: C-S in Sc1ccc(Cc2ccccc2)o1 94.9, Cl-H in Cl 103.0
  formed: C-Cl in Clc1ccc(Cc2ccccc2)o1 101.2, S-H in S 90.9

CNC(=O)NC + Br → CNC(=O)NBr + C: ΔH 19.2 kcal/mol
  broken: N-C in CNC(=O)NC 88.7, Br-H in Br 87.2
  formed: N-Br in CNC(=O)NBr 52.0, C-H in C 104.7